# Heats of reaction (calculated, isolated molecules, 298.15 K, from a machine-learned potential, ±0.7 kcal/mol)

reaction: type; ΔH (kcal/mol); Gibbs energy of reaction (kcal/mol)
C#CC1CC(C(=O)OC)CCC1=O + hydrogen, [H][H] -> C=CC1CC(C(=O)OC)CCC1=O: hydrogenation of the C#C bond to C=C; -41.0; -32.0
C#CC1CC(C(=O)OC)CCC1=O + hydroxylamine, NO -> C#CC1CC(C(=O)OC)CCC1=NO + water, O: oxime formation; -11.2; -9.4
CC(=O)c1nccc(C=O)n1 + nitric acid, O[N+](=O)[O-] -> CC(=O)c1nc(C=O)cc([N+](=O)[O-])n1 + water, O: nitration of the aromatic ring with nitric acid; -24.7; -23.4
CC(=O)c1nccc(C=O)n1 + hydrogen, [H][H] -> CC(O)c1nccc(C=O)n1: hydrogenation of the C=O bond; -19.6; -10.6
CC(=O)NC1CN(Br)CCO1 + chlorine, ClCl -> CC(=O)NC1(Cl)CN(Br)CCO1 + hydrogen chloride, Cl: chlorination of a saturated carbon; -29.9; -28.5
CC(=O)NC1CN(Br)CCO1 + water, O -> acetic acid, CC(=O)O + NC1CN(Br)CCO1: hydrolysis of the C(=O)-N bond; -0.7; -1.7
CC(C)CCCF + methane, C -> CCCC(C)C + fluoromethane, CF: exchange of groups with methane; 6.2; 4.9
CC(C)CCCF + chlorine, ClCl -> CC(C)(Cl)CCCF + hydrogen chloride, Cl: chlorination of a saturated carbon; -34.1; -33.0
CC(=O)c1c[nH]c(C(C)C)c1 + hydrogen cyanide, C#N -> CC(C)c1cc(C(C)(O)C#N)c[nH]1: addition of hydrogen cyanide to the carbonyl group; -7.4; 4.3
CC(=O)c1c[nH]c(C(C)C)c1 + methane, C -> ethane, CC + CC(C)c1cc(C=O)c[nH]1: exchange of groups with methane; 9.2; 8.7
CB(C)COC(C)=O + water, O -> CB(C)CO + acetic acid, CC(=O)O: hydrolysis of the C(=O)-O bond; 5.0; 3.7